Electron affinities of radicals, calculated (isolated molecules, 298.15 K, machine-learned potential, ±0.6 kcal/mol)

| radical | anion | electron affinity (kcal/mol) |
| --- | --- | --- |
| CN(C)c1cccc(C[CH]C=O)c1 | CN(C)c1cccc(C[CH-]C=O)c1 | 45.7 |
| CN(C)c1cccc(CCC[NH])c1 | CN(C)c1cccc(CCC[NH-])c1 | 24.3 |
| CN(C)c1cccc(CCC[O])c1 | CN(C)c1cccc(CCC[O-])c1 | 49.6 |